# Electron affinities of radicals, calculated (gas phase, 298.15 K, ±2 kJ/mol)

radical	anion	electron affinity (kJ/mol)
COC(=O)[CH]C=CC(=O)CC(=O)O	COC(=O)[CH-]C=CC(=O)CC(=O)O	320.3
COC(=O)CC=CC(=O)[CH]C(=O)O	COC(=O)CC=CC(=O)[CH-]C(=O)O	331.4
COC(=O)CC=CC(=O)CC([O])=O	COC(=O)CC=CC(=O)CC(=O)[O-]	372.6
[CH2]C(=O)N1CCOC(C#N)C1	[CH2-]C(=O)N1CCOC(C#N)C1	206.1
CC(=O)N1CCO[C](C#N)C1	CC(=O)N1CCO[C-](C#N)C1	169.4
[O]C(=O)c1coc(O)n1	O=C([O-])c1coc(O)n1	358.1
[O]c1nc(C(=O)O)co1	O=C(O)c1coc([O-])n1	327.3
CSc1ccc2cccc(C[O])c2c1	CSc1ccc2cccc(C[O-])c2c1	231.1
O=C1[CH]C(C2CC2)CN1S	O=C1[CH-]C(C2CC2)CN1S	183.7
O=C1CC(C2CC2)CN1[S]	O=C1CC(C2CC2)CN1[S-]	198.9
[CH2]S(=O)C1=CC1CC(=O)O	[CH2-]S(=O)C1=CC1CC(=O)O	275.1
CS(=O)C1=CC1[CH]C(=O)O	CS(=O)C1=CC1[CH-]C(=O)O	209.0
CS(=O)C1=CC1CC([O])=O	CS(=O)C1=CC1CC(=O)[O-]	372.3
CC(C)C1[CH]C(=O)N(CO)C1	CC(C)C1[CH-]C(=O)N(CO)C1	181.6
CC(C)C1CC(=O)N(C[O])C1	CC(C)C1CC(=O)N(C[O-])C1	241.3
[O]C(=O)C1C(=O)NC(=O)C1c1ccco1	O=C([O-])C1C(=O)NC(=O)C1c1ccco1	403.8
O=C(O)[C]1C(=O)NC(=O)C1c1ccco1	O=C(O)[C-]1C(=O)NC(=O)C1c1ccco1	335.6
O=C1NC(=O)C(C(=O)O)[C]1c1ccco1	O=C1NC(=O)C(C(=O)O)[C-]1c1ccco1	241.9